## Calculated enthalpies of homolysis of CC(C)(C)c1ccnc(C(N)=O)c1 (gas phase, 298.15 K, from a machine-learned potential, ±2 kJ/mol)

bond: radicals formed, enthalpy of homolysis (kJ/mol)
- N-H: CC(C)(C)c1ccnc(C([NH])=O)c1 + [H], 486
- C-H: CC(C)(C)c1[c]c(C(N)=O)ncc1 + [H], 478
- C-H: CC(C)(C)c1[c]cnc(C(N)=O)c1 + [H], 472
- C-H: CC(C)(C)c1c[c]nc(C(N)=O)c1 + [H], 451
- C-N: CC(C)(C)c1ccnc([C]=O)c1 + [NH2], 439
- C-H: [CH2]C(C)(C)c1ccnc(C(N)=O)c1 + [H], 429
- C-C: CC(C)(C)c1c[c]ncc1 + N[C]=O, 420
- C-C: C[C](C)C + NC(=O)c1c[c]ccn1, 417
- C-C: [CH3] + C[C](C)c1ccnc(C(N)=O)c1, 318